## Conformers (computed, gas phase, atoms numbered as in the SMILES, hydrogens last, ±0.4 kJ/mol)

### COC(=O)/C=C/C=C\C=C\F

conformer,shape,energy above the lowest (kJ/mol)
1,C1-O2-C3-O4 0°; O2-C3-C5-C6 180°; C5-C6-C7-C8 -180°; C7-C8-C9-C10 180°,0.00
2,C1-O2-C3-O4 0°; O2-C3-C5-C6 0°; C5-C6-C7-C8 180°; C7-C8-C9-C10 -180°,2.80
3,C1-O2-C3-O4 0°; O2-C3-C5-C6 179°; C5-C6-C7-C8 -38°; C7-C8-C9-C10 176°,14.09
4,C1-O2-C3-O4 0°; O2-C3-C5-C6 2°; C5-C6-C7-C8 173°; C7-C8-C9-C10 -42°,15.15

### COC(=O)/C=C/C=C/C=C/N(C)C

conformer,shape,energy above the lowest (kJ/mol)
1,C1-O2-C3-O4 0°; O2-C3-C5-C6 -179°; C5-C6-C7-C8 -180°; C7-C8-C9-C10 -180°; C9-C10-N11-C12 154°,0.00
2,C1-O2-C3-O4 0°; O2-C3-C5-C6 1°; C5-C6-C7-C8 -180°; C7-C8-C9-C10 -179°; C9-C10-N11-C12 8°,2.74
3,C1-O2-C3-O4 0°; O2-C3-C5-C6 179°; C5-C6-C7-C8 180°; C7-C8-C9-C10 -24°; C9-C10-N11-C12 149°,12.46
4,C1-O2-C3-O4 0°; O2-C3-C5-C6 -179°; C5-C6-C7-C8 -14°; C7-C8-C9-C10 179°; C9-C10-N11-C12 8°,13.88

### COC(=O)/C=C/C=C/C=C\N(C)C

conformer,shape,energy above the lowest (kJ/mol)
1,C1-O2-C3-O4 0°; O2-C3-C5-C6 179°; C5-C6-C7-C8 180°; C7-C8-C9-C10 -179°; C9-C10-N11-C12 -154°,0.00
2,C1-O2-C3-O4 0°; O2-C3-C5-C6 1°; C5-C6-C7-C8 -179°; C7-C8-C9-C10 180°; C9-C10-N11-C12 154°,3.12
3,C1-O2-C3-O4 0°; O2-C3-C5-C6 -179°; C5-C6-C7-C8 17°; C7-C8-C9-C10 -176°; C9-C10-N11-C12 -156°,13.77
4,C1-O2-C3-O4 0°; O2-C3-C5-C6 179°; C5-C6-C7-C8 179°; C7-C8-C9-C10 -29°; C9-C10-N11-C12 179°,14.97

### COC(=O)/C=C/C=C/C=C/Oc1ccccc1

conformer,shape,energy above the lowest (kJ/mol)
1,C1-O2-C3-O4 0°; O2-C3-C5-C6 179°; C5-C6-C7-C8 179°; C7-C8-C9-C10 179°; C9-C10-O11-C12 -159°,0.00
2,C1-O2-C3-O4 0°; O2-C3-C5-C6 180°; C5-C6-C7-C8 179°; C7-C8-C9-C10 179°; C9-C10-O11-C12 1°,1.64
3,C1-O2-C3-O4 0°; O2-C3-C5-C6 -1°; C5-C6-C7-C8 180°; C7-C8-C9-C10 -180°; C9-C10-O11-C12 -157°,2.88
4,C1-O2-C3-O4 0°; O2-C3-C5-C6 0°; C5-C6-C7-C8 -179°; C7-C8-C9-C10 -28°; C9-C10-O11-C12 -158°,17.16

### COC(=O)/C=C/C=C/C=C\Oc1ccccc1

conformer,shape,energy above the lowest (kJ/mol)
1,C1-O2-C3-O4 0°; O2-C3-C5-C6 -179°; C5-C6-C7-C8 -180°; C7-C8-C9-C10 -178°; C9-C10-O11-C12 -155°,0.00
2,C1-O2-C3-O4 0°; O2-C3-C5-C6 -1°; C5-C6-C7-C8 179°; C7-C8-C9-C10 -179°; C9-C10-O11-C12 -154°,2.43
3,C1-O2-C3-O4 1°; O2-C3-C5-C6 2°; C5-C6-C7-C8 -179°; C7-C8-C9-C10 -178°; C9-C10-O11-C12 -155°,2.44

### COC(=O)/C=C/C=C\C=C/Oc1ccccc1

conformer,shape,energy above the lowest (kJ/mol)
1,C1-O2-C3-O4 0°; O2-C3-C5-C6 178°; C5-C6-C7-C8 179°; C7-C8-C9-C10 -177°; C9-C10-O11-C12 -156°,0.00
2,C1-O2-C3-O4 0°; O2-C3-C5-C6 1°; C5-C6-C7-C8 -179°; C7-C8-C9-C10 -177°; C9-C10-O11-C12 -155°,3.07
3,C1-O2-C3-O4 0°; O2-C3-C5-C6 1°; C5-C6-C7-C8 -36°; C7-C8-C9-C10 173°; C9-C10-O11-C12 -154°,17.16